Tautomeric equilibria, calculated (isolated molecules, 298.15 K, ±1.5 kJ/mol)

tautomer A: tautomer B, ΔH (A to B) (kJ/mol), ΔG (A to B) (kJ/mol)
[O-][N+](O)=C=CB(O)O: O=[N+]([O-])C=CB(O)O, -153, -147
[O-][N+](O)=C=CC(F)F: O=[N+]([O-])C=CC(F)F, -156, -153
[O-][N+](O)=C=CC1CC1: O=[N+]([O-])C=CC1CC1, -158, -156
[O-][N+](O)=C=CCO: O=[N+]([O-])C=CCO, -162, -159
O=[N+]([O-])OC=C=[N+]([O-])O: O=[N+]([O-])C=CO[N+](=O)[O-], -164, -160
[O-][N+](O)=C=C[SiH3]: O=[N+]([O-])C=C[SiH3], -156, -149